## Conformers, computed (isolated molecules, atoms numbered as in the SMILES, hydrogens last, ±0.4 kJ/mol)

### C1=C[C@H](C2CC2)[C@@H](c2ccncc2)CC1

conformer: shape, ΔE (kJ/mol)
1: C2-C3-C4-C5 151°; C3-C7-C8-C9 -113°, 0.0
2: C2-C3-C4-C5 34°; C3-C7-C8-C9 -114°, 5.2
3: C2-C3-C4-C5 35°; C3-C7-C8-C9 -154°, 9.2
4: C2-C3-C4-C5 -76°; C3-C7-C8-C9 -141°, 13.4

### C1=C[C@H](C2CCC2)[C@H](C2CC2)CC1

1: C2-C3-C4-C5 158°; C3-C8-C9-C10 77°, 0.0
2: C2-C3-C4-C5 -55°; C3-C8-C9-C10 144°, 3.0
3: C2-C3-C4-C5 157°; C3-C8-C9-C10 -175°, 6.9
4: C2-C3-C4-C5 154°; C3-C8-C9-C10 82°, 9.2
5: C2-C3-C4-C5 -45°; C3-C8-C9-C10 75°, 10.6

### C1=C[C@H](C2CCC2)[C@H](Oc2ccccc2)CC1

1: C2-C3-C4-C5 174°; C3-C8-O9-C10 163°; C8-O9-C10-C11 -6°, 0.0
2: C2-C3-C4-C5 172°; C3-C8-O9-C10 166°; C8-O9-C10-C11 -8°, 0.1
3: C2-C3-C4-C5 161°; C3-C8-O9-C10 77°; C8-O9-C10-C11 3°, 0.3
4: C2-C3-C4-C5 162°; C3-C8-O9-C10 159°; C8-O9-C10-C11 0°, 3.1
5: C2-C3-C4-C5 63°; C3-C8-O9-C10 160°; C8-O9-C10-C11 -180°, 5.4

### C1=C[C@H](C2CCC2)[C@@H](Oc2ccccc2)CC1

1: C2-C3-C4-C5 63°; C3-C8-O9-C10 -157°; C8-O9-C10-C11 177°, 0.0
2: C2-C3-C4-C5 59°; C3-C8-O9-C10 -76°; C8-O9-C10-C11 174°, 1.8
3: C2-C3-C4-C5 -51°; C3-C8-O9-C10 -157°; C8-O9-C10-C11 178°, 3.0
4: C2-C3-C4-C5 63°; C3-C8-O9-C10 -166°; C8-O9-C10-C11 10°, 3.1

### C1=C[C@H](C2CCC2)[C@H](c2ccco2)CC1

1: C2-C3-C4-C5 158°; C3-C8-C9-C10 -117°, 0.0
2: C2-C3-C4-C5 52°; C3-C8-C9-C10 89°, 3.9
3: C2-C3-C4-C5 176°; C3-C8-C9-C10 -50°, 4.8
4: C2-C3-C4-C5 62°; C3-C8-C9-C10 117°, 9.5

### C1=C[C@H](C2CCC2)[C@@H](c2ccco2)CC1

1: C2-C3-C4-C5 65°; C3-C8-C9-C10 11°, 0.0
2: C2-C3-C4-C5 60°; C3-C8-C9-C10 69°, 0.7
3: C2-C3-C4-C5 -51°; C3-C8-C9-C10 55°, 4.7
4: C2-C3-C4-C5 -50°; C3-C8-C9-C10 -119°, 4.8
5: C2-C3-C4-C5 54°; C3-C8-C9-C10 13°, 5.5